Deprotonation enthalpies, computed (isolated molecules, 298.15 K, ±0.03 eV)

FC(F)(F)C1CCCC(Cc2ccccc2)N1

ion formed                      atom  deprotonation enthalpy (eV)
FC(F)(F)C1CCCC(Cc2ccccc2)[N-]1  N     16.168

CS(=O)(=O)CNC(=O)c1cccc(N)c1

ion formed                         atom  deprotonation enthalpy (eV)
CS(=O)(=O)C[N-]C(=O)c1cccc(N)c1    N     14.661
CS(=O)(=O)CNC(=O)c1cccc([NH-])c1   N     15.339
[CH2-]S(=O)(=O)CNC(=O)c1cccc(N)c1  C     15.603
CS(=O)(=O)[CH-]NC(=O)c1cccc(N)c1   C     15.610